## Computed vibrations (gas phase, harmonic)

### C#C[C@@]1(CCC[C@@H]2CSc3ncccc32)CCCS1, C16H19NS2

Frequencies (harmonic, cm-1): 21, 30, 49, 66, 92, 92, 127, 140, 152, 177, 190, 247, 259, 270, 325, 356, 364, 379, 404, 445, 464, 476, 483, 515, 534, 574, 598, 625, 628, 655, 694, 702, 708, 733, 754, 770, 803, 809, 817, 854, 870, 907, 925, 949, 963, 966, 989, 1002, 1022, 1033, 1051, 1067, 1076, 1083, 1100, 1108, 1136, 1149, 1162, 1184, 1204, 1222, 1225, 1232, 1257, 1275, 1290, 1297, 1301, 1313, 1317, 1340, 1345, 1368, 1371, 1387, 1405, 1434, 1482, 1482, 1487, 1488, 1490, 1492, 1506, 1508, 1608, 1629, 2159, 3018, 3032, 3036, 3042, 3054, 3054, 3064, 3065, 3070, 3078, 3094, 3103, 3109, 3125, 3129, 3178, 3182, 3209, 3459
Zero-point energy: 826.3 kJ/mol
Entropy at 298.15 K (vibrations below 60 cm^-1 counted as 60): 572.1 J/(mol K)
Rotational constants (GHz): 0.694, 0.157, 0.140

### C#C[C@@]1(CCC[C@H]2CSc3ncccc32)CCCS1, C16H19NS2

Frequencies (harmonic, cm-1): 25, 27, 48, 70, 88, 100, 119, 133, 152, 181, 190, 250, 264, 274, 326, 357, 366, 376, 405, 448, 464, 476, 483, 516, 534, 574, 608, 626, 637, 649, 659, 700, 704, 734, 755, 769, 795, 804, 826, 858, 870, 910, 922, 952, 962, 973, 988, 1013, 1024, 1036, 1066, 1068, 1078, 1089, 1097, 1112, 1122, 1148, 1161, 1182, 1204, 1220, 1223, 1235, 1248, 1275, 1290, 1296, 1299, 1311, 1325, 1339, 1344, 1368, 1371, 1387, 1410, 1433, 1476, 1482, 1485, 1488, 1491, 1492, 1503, 1507, 1607, 1629, 2159, 3017, 3019, 3040, 3042, 3051, 3055, 3064, 3066, 3066, 3075, 3092, 3100, 3108, 3125, 3129, 3177, 3182, 3209, 3459
Zero-point energy: 826.1 kJ/mol
Entropy at 298.15 K (vibrations below 60 cm^-1 counted as 60): 571.7 J/(mol K)
Rotational constants (GHz): 0.692, 0.158, 0.139